# Calculated acidities (gas phase, 298.15 K, ±2 kJ/mol)

## CC(C)(C)C1CCCC(C#N)N1

| ion formed | atom | deprotonation enthalpy (kJ/mol) |
| --- | --- | --- |
| CC(C)(C)C1CCCC(C#N)[N-]1 | N | 1554.8 |
| CC(C)(C)C1CCC[C-](C#N)N1 | C | 1570.0 |

## O=CC1CC(C(F)(F)F)OC1=O

| ion formed | atom | deprotonation enthalpy (kJ/mol) |
| --- | --- | --- |
| O=C[C-]1CC(C(F)(F)F)OC1=O | C | 1368.5 |

## CS(=O)COC(=O)OCc1ccc(C#N)cc1

| ion formed | atom | deprotonation enthalpy (kJ/mol) |
| --- | --- | --- |
| [CH2-]S(=O)COC(=O)OCc1ccc(C#N)cc1 | C | 1496.0 |
| CS(=O)[CH-]OC(=O)OCc1ccc(C#N)cc1 | C | 1502.2 |

## C#CC1CC(C(=O)OC)CCC1=O

| ion formed | atom | deprotonation enthalpy (kJ/mol) |
| --- | --- | --- |
| C#C[C-]1CC(C(=O)OC)CCC1=O | C | 1456.2 |
| C#CC1CC(C(=O)OC)C[CH-]C1=O | C | 1503.3 |
| C#CC1C[C-](C(=O)OC)CCC1=O | C | 1505.2 |
| [C-]#CC1CC(C(=O)OC)CCC1=O | C | 1535.1 |

## CC(=O)c1nccc(C=O)n1

| ion formed | atom | deprotonation enthalpy (kJ/mol) |
| --- | --- | --- |
| [CH2-]C(=O)c1nccc(C=O)n1 | C | 1493.0 |

## CC(=O)NC1CN(Br)CCO1

| ion formed | atom | deprotonation enthalpy (kJ/mol) |
| --- | --- | --- |
| CC(=O)[N-]C1CN(Br)CCO1 | N | 1453.3 |
| [CH2-]C(=O)NC1CN(Br)CCO1 | C | 1542.0 |

## CC(=O)c1c[nH]c(C(C)C)c1

| ion formed | atom | deprotonation enthalpy (kJ/mol) |
| --- | --- | --- |
| [CH2-]C(=O)c1c[nH]c(C(C)C)c1 | C | 1555.6 |